# Reaction energies, calculated (isolated molecules, 298.15 K, ±0.6 kcal/mol)

reaction: type, reaction enthalpy (kcal/mol)
- OCCC1NC1CO ⇌ C=C1NC1CCO + O: loss of water, 17.4
- OCCC1NC1CO ⇌ O=CC1NC1CCO + [H][H]: loss of hydrogen from the alcohol, 15.3
- OCCC1NC1CO ⇌ O=CCC1NC1CO + [H][H]: loss of hydrogen from the alcohol, 19.0
- OCCC1NC1CO + ClCl ⇌ OCC1NC1CC(O)Cl + Cl: chlorination of a saturated carbon, -33.8
- OCCC1NC1CO ⇌ C=CC1NC1CO + O: loss of water, 9.9
- OCCC1NC1CO + C ⇌ CC1NC1CO + CCO: exchange of groups with methane, 3.3
- OCCC1NC1CO + C ⇌ CCC1NC1CO + CO: exchange of groups with methane, 6.3
- OCCC1NC1CO + ClCl ⇌ OCC(Cl)C1NC1CO + Cl: chlorination of a saturated carbon, -30.5
- OCCC1NCCCO1 + ClCl ⇌ OCCC1NCC(Cl)CO1 + Cl: chlorination of a saturated carbon, -24.5
- OCCC1NCCCO1 ⇌ O=CCC1NCCCO1 + [H][H]: loss of hydrogen from the alcohol, 20.0
- OCCC1NCCCO1 ⇌ C=CC1NCCCO1 + O: loss of water, 12.1
- OCCC1NCCCO1 + C ⇌ CC1NCCCO1 + CCO: exchange of groups with methane, 4.5
- OCCC1NCCCO1 + C ⇌ CCC1NCCCO1 + CO: exchange of groups with methane, 7.7
- OCCC1NCCCO1 + ClCl ⇌ OC(Cl)CC1NCCCO1 + Cl: chlorination of a saturated carbon, -36.0
- OCCC1NCCN1 ⇌ O=CCC1NCCN1 + [H][H]: loss of hydrogen from the alcohol, 19.0
- OCCC1NCCN1 ⇌ C=CC1NCCN1 + O: loss of water, 12.4
- OCCC1NCCN1 + ClCl ⇌ OCCC1(Cl)NCCN1 + Cl: chlorination of a saturated carbon, -36.9
- OCCC1NCCN1 + ClCl ⇌ OCCC1NCC(Cl)N1 + Cl: chlorination of a saturated carbon, -34.7
- OCCC1NCCN1 + C ⇌ CCC1NCCN1 + CO: exchange of groups with methane, 8.7
- OCCC1NCCN1 + C ⇌ CC1NCCN1 + CCO: exchange of groups with methane, 5.3